**Calculated electron affinities of radicals (gas phase, 298.15 K, machine-learned potential, ±0.6 kcal/mol)**

radical	anion	electron affinity (kcal/mol)
N#Cc1ccnc([NH])n1	N#Cc1ccnc([NH-])n1	71.3
O=C1[N]C(=O)C(C2CCC2)C1CCO	O=C1[N-]C(=O)C(C2CCC2)C1CCO	101.5
O=C1NC(=O)C(CCO)[C]1C1CCC1	O=C1NC(=O)C(CCO)[C-]1C1CCC1	53.5
O=C1NC(=O)C(C2CCC2)[C]1CCO	O=C1NC(=O)C(C2CCC2)[C-]1CCO	55.7
[O]CCC1C(=O)NC(=O)C1C1CCC1	O=C1NC(=O)C(C2CCC2)C1CC[O-]	57.7
[CH2]C(=O)Oc1cc(C(F)(F)F)n[nH]1	[CH2-]C(=O)Oc1cc(C(F)(F)F)n[nH]1	67.2
CC(=O)OC1=CC(C(F)(F)F)=N[N]1	CC(=O)Oc1cc(C(F)(F)F)n[n-]1	87.1
C1[N]c2n[nH]nc2CS1	C1[N-]c2n[nH]nc2CS1	44.5
C1NC2=N[N]N=C2CS1	C1Nc2n[n-]nc2CS1	62.8
O=C([CH]S)NCCc1ccccc1	O=C([CH-]S)NCCc1ccccc1	45.2
O=C(C[S])NCCc1ccccc1	O=C(C[S-])NCCc1ccccc1	62.5
O=C(CS)[N]CCc1ccccc1	O=C(CS)[N-]CCc1ccccc1	72.9
[O]C(=O)C1CC(c2ccccc2)CCC1=O	O=C([O-])C1CC(c2ccccc2)CCC1=O	91.4
O=C(O)[C]1CC(c2ccccc2)CCC1=O	O=C(O)[C-]1CC(c2ccccc2)CCC1=O	71.9
O=C(OC[S])c1cccc(C2CC2)c1	O=C(OC[S-])c1cccc(C2CC2)c1	57.8
NCc1ccccc1N=CN1CCCCCCC1C[O]	NCc1ccccc1N=CN1CCCCCCC1C[O-]	62.4